Enthalpies of homolysis of CC(=O)C1CCc2cncc(S)c2CC1[N+](=O)[O-], computed (gas phase, 298.15 K, some bonds left out, ±0.7 kcal/mol)

bond: radicals formed, enthalpy of homolysis (kcal/mol)
S-H: CC(=O)C1CCc2cncc([S])c2CC1[N+](=O)[O-] + [H], 81.0
C-C: C[C]=O + O=[N+]([O-])C1[CH]CCc2cncc(S)c2C1, 81.8
C-C: [CH3] + O=[C]C1CCc2cncc(S)c2CC1[N+](=O)[O-], 86.8
C-S: CC(=O)C1CCc2cnc[c]c2CC1[N+](=O)[O-] + [SH], 87.7
C-H: CC(=O)[C]1CCc2cncc(S)c2CC1[N+](=O)[O-] + [H], 90.7
C-H: CC(=O)C1CCc2cncc(S)c2[CH]C1[N+](=O)[O-] + [H], 91.2
C-H: CC(=O)C1C[CH]c2cncc(S)c2CC1[N+](=O)[O-] + [H], 91.8
C-H: CC(=O)C1CCc2cncc(S)c2C[C]1[N+](=O)[O-] + [H], 95.7
C-H: [CH2]C(=O)C1CCc2cncc(S)c2CC1[N+](=O)[O-] + [H], 96.7
C-H: CC(=O)C1[CH]Cc2cncc(S)c2CC1[N+](=O)[O-] + [H], 98.9
C-H: CC(=O)C1CCc2cn[c]c(S)c2CC1[N+](=O)[O-] + [H], 107.3
C-H: CC(=O)C1CCc2[c]ncc(S)c2CC1[N+](=O)[O-] + [H], 107.6